# Calculated reaction enthalpies from bond strengths (isolated molecules, 298.15 K, bond dissociation enthalpies in kJ/mol, ±3 kJ/mol)

O=C(C[N+](=O)[O-])Nc1cccc(CO)c1 + hydrogen, [H][H] -> O=CNc1cccc(CO)c1 + nitromethane, C[N+](=O)[O-]
Broken: C-C in O=C(C[N+](=O)[O-])Nc1cccc(CO)c1 355, H-H in hydrogen, [H][H] 435
Formed: C-H in O=CNc1cccc(CO)c1 393, C-H in nitromethane, C[N+](=O)[O-] 423
ΔH = 790 - 816 = -26 kJ/mol